Geometry of C=C(/C=C/C(=O)OC)C(=O)O, C7H8O4, calculated (gas phase, Å, at the energy minimum):

Rotational constants (GHz): 2.762, 0.492, 0.419

19
C7H8O4
C -2.4679 -0.1931 -1.4867
C -1.1515 -0.4527 -1.4049
C -0.4038 -0.0285 -0.2227
C 0.8973 -0.2154 0.0418
C 1.5286 0.2692 1.2854
O 2.6916 0.0881 1.5533
O 0.6838 0.9359 2.0942
C 1.2848 1.4145 3.3005
C -0.4724 -1.1617 -2.5265
O 0.7033 -1.4176 -2.5824
O -1.3216 -1.5041 -3.5176
H -3.0491 -0.4889 -2.3448
H -2.9686 0.3251 -0.6810
H -0.9994 0.4965 0.5139
H 1.5587 -0.7291 -0.6353
H 1.6534 0.5832 3.8957
H 2.1124 2.0807 3.0722
H 0.4991 1.9445 3.8264
H -0.7785 -1.9465 -4.1816